Enthalpies of homolysis of NCCC(N)CF, calculated (gas phase, 298.15 K, machine-learned potential, ±1.8 kJ/mol):

bond	radicals formed	enthalpy of homolysis (kJ/mol)
C-N	[NH2] (amino radical) + [CH2]CC(N)CF	358
C-C	[CH2]N + [CH2]C(N)CF	345
C-C	[CH2]CN + N[CH]CF	344
C-N	NCC[CH]CF + [NH2] (amino radical)	364
C-C	N[CH]CCN + [CH2]F	360
C-F	[CH2]C(N)CCN + [F] (fluorine atom)	476
N-H	[NH]CCC(N)CF + [H] (hydrogen atom)	415
C-H	N[CH]CC(N)CF + [H] (hydrogen atom)	377
C-H	NC[CH]C(N)CF + [H] (hydrogen atom)	418
C-H	NCC[C](N)CF + [H] (hydrogen atom)	379
N-H	[NH]C(CF)CCN + [H] (hydrogen atom)	420
C-H	NCCC(N)[CH]F + [H] (hydrogen atom)	419